Distorted molecules: calculated positions (nm) and forces (kJ/mol/nm, ±9); atoms in the order of the SMILES, hydrogens last

## C=C(CO/C=C/c1ccccc1)[N+](=O)[O-]

Energy above the relaxed shape: 1019.4 kJ/mol

26
positions, forces
C -0.2507 0.3898 -0.0750 7214 3656 1044
C -0.2493 0.2659 -0.0885 -3823 -5124 92
C -0.1612 0.1437 -0.0618 -7680 -1521 -5327
O -0.0586 0.1877 -0.0147 12228 2879 2830
C 0.0511 0.0927 0.0042 -1398 5062 2211
C 0.0218 -0.0340 0.0035 1159 -401 560
C 0.1132 -0.1220 0.0602 8282 -2719 -56
C 0.2751 -0.1151 0.0544 -12758 15337 -4336
C 0.3643 -0.1894 0.0819 10026 -4883 2080
C 0.3276 -0.3102 0.1151 -3924 -11913 4028
C 0.1744 -0.3617 0.1287 5680 3673 -1555
C 0.0939 -0.2519 0.0859 -4360 -4925 788
N -0.4061 0.2194 -0.1277 1683 209 -5234
O -0.4056 0.1080 -0.1880 -481 558 2026
O -0.4731 0.3137 -0.1775 77 -1107 2076
H -0.2990 0.4723 -0.1180 -954 598 202
H -0.1084 0.4043 -0.0461 -3972 187 -742
H -0.2052 0.0896 0.0110 -2676 -2294 2189
H -0.1581 0.0725 -0.1507 150 1108 394
H 0.1315 0.1480 0.0697 -1396 -1403 -1900
H -0.0678 -0.0803 -0.0190 -1769 -271 -771
H 0.2962 0.0003 0.0177 72 -2782 807
H 0.4708 -0.1644 0.0798 -383 71 -234
H 0.3918 -0.4143 0.1495 -910 3495 -1146
H 0.1541 -0.4721 0.1443 -51 1894 -236
H -0.0085 -0.2918 0.0696 -37 615 212

Bond to hydrogen, length, relaxed length, force on H away from its neighbour:
C1–H16 0.1048 0.1078 827
C1–H17 0.1459 0.1077 -4002
C3–H18 0.1008 0.1093 3980
C3–H19 0.1139 0.1094 -996
C5–H20 0.1175 0.1080 -2674
C6–H21 0.1033 0.1082 1823
C8–H22 0.1229 0.1081 -2840
C9–H23 0.1094 0.1082 -352
C10–H24 0.1271 0.1081 -3634
C11–H25 0.1133 0.1081 -1868
C12–H26 0.1111 0.1082 -218

## N#Cc1ccc([C@@H]2CC[C@H](C(F)(F)F)C2=O)cc1

Energy above the relaxed shape: 60.9 kJ/mol

28
positions, forces
N -0.2646 0.5337 -0.1796 818 -1321 476
C -0.2045 0.4388 -0.1454 -720 1335 -571
C -0.1295 0.3230 -0.1044 1051 3218 47
C -0.1925 0.2081 -0.0818 -1500 -3389 -142
C -0.1178 0.0976 -0.0438 378 -1606 483
C 0.0216 0.1039 -0.0204 -1846 475 73
C 0.0989 -0.0114 0.0239 1417 -1705 9
C 0.1152 -0.1256 -0.0820 -2996 506 1156
C 0.1455 -0.2461 0.0000 1900 -1789 562
C 0.0694 -0.2357 0.1322 848 -319 612
C -0.0604 -0.3090 0.1270 -1416 -1052 1102
F -0.1399 -0.2623 0.0305 22 21 -274
F -0.1327 -0.2999 0.2425 856 -9 -882
F -0.0441 -0.4424 0.1043 106 972 65
C 0.0472 -0.0870 0.1474 -1509 1618 1308
O -0.0091 -0.0346 0.2431 956 -740 -1354
C 0.0791 0.2272 -0.0352 2690 1256 241
C 0.0069 0.3376 -0.0747 -84 528 -561
H -0.2985 0.1898 -0.1039 485 482 196
H -0.1678 -0.0010 -0.0307 284 861 -74
H 0.2029 0.0169 0.0519 -530 146 -87
H 0.1869 -0.1020 -0.1532 1146 307 -1317
H 0.0143 -0.1392 -0.1286 878 189 11
H 0.2544 -0.2464 0.0262 -708 39 -191
H 0.1295 -0.3436 -0.0499 -81 590 125
H 0.1251 -0.2730 0.2223 -464 207 -890
H 0.1912 0.2426 -0.0160 -1736 -376 -211
H 0.0554 0.4348 -0.0886 -243 -445 89

Bond to hydrogen, length, relaxed length, force on H away from its neighbour:
C4–H19 0.1098 0.1080 -588
C5–H20 0.1113 0.1081 -899
C7–H21 0.1114 0.1096 -480
C8–H22 0.1038 0.1087 1765
C8–H23 0.1120 0.1090 -819
C9–H24 0.1120 0.1089 -733
C9–H25 0.1107 0.1087 -564
C10–H26 0.1123 0.1088 -1013
C17–H27 0.1148 0.1082 -1781
C18–H28 0.1095 0.1080 -514